**Bonds broken and formed, computed (isolated molecules, 298.15 K, bond dissociation enthalpies in kJ/mol, ±1.9 kJ/mol)**

OC([SiH3])CCl + ammonia (N) → N[SiH3] + OCCCl: ΔH -57.6 kJ/mol
  broken: Si-C in OC([SiH3])CCl 320.0, N-H in ammonia (N) 448.6
  formed: Si-N in N[SiH3] 431.6, C-H in OCCCl 394.6

OCC(O)CB(O)O + hydrogen peroxide (OO) → OCO + OB(O)CC(O)O: ΔH -263.9 kJ/mol
  broken: C-C in OCC(O)CB(O)O 360.4, O-O in hydrogen peroxide (OO) 209.5
  formed: C-O in OCO 412.8, C-O in OB(O)CC(O)O 421.0